# Effects of one substituent, calculated (isolated molecules, 298.15 K, machine-learned potential, ±2 kJ/mol)

## Bond dissociation enthalpy

substituent: molecule; product; bond dissociation enthalpy (kJ/mol)
tert-butyl: CSc1cccc2cc(C(C)(C)C)[nH]c12; CSc1cccc2[c]c(C(C)(C)C)[nH]c12 + [H]; 498.8
phenyl: CSc1cccc2cc(-c3ccccc3)[nH]c12; CSc1cccc2[c]c(-c3ccccc3)[nH]c12 + [H]; 499.4
ethyl: CCc1cc2cccc(SC)c2[nH]1; CCc1[c]c2cccc(SC)c2[nH]1 + [H]; 500.0
cyclopropyl: CSc1cccc2cc(C3CC3)[nH]c12; CSc1cccc2[c]c(C3CC3)[nH]c12 + [H]; 500.2
isopropyl: CSc1cccc2cc(C(C)C)[nH]c12; CSc1cccc2[c]c(C(C)C)[nH]c12 + [H]; 500.4
benzyl: CSc1cccc2cc(Cc3ccccc3)[nH]c12; CSc1cccc2[c]c(Cc3ccccc3)[nH]c12 + [H]; 500.6
hydroxymethyl: CSc1cccc2cc(CO)[nH]c12; CSc1cccc2[c]c(CO)[nH]c12 + [H]; 500.7
methyl: CSc1cccc2cc(C)[nH]c12; CSc1cccc2[c]c(C)[nH]c12 + [H]; 500.8
H: CSc1cccc2cc[nH]c12; CSc1cccc2[c]c[nH]c12 + [H]; 501.0
dimethylamino: CSc1cccc2cc(N(C)C)[nH]c12; CSc1cccc2[c]c(N(C)C)[nH]c12 + [H]; 501.3
methylthio: CSc1cc2cccc(SC)c2[nH]1; CSc1[c]c2cccc(SC)c2[nH]1 + [H]; 502.5
amino: CSc1cccc2cc(N)[nH]c12; CSc1cccc2[c]c(N)[nH]c12 + [H]; 502.6
mercapto: CSc1cccc2cc(S)[nH]c12; CSc1cccc2[c]c(S)[nH]c12 + [H]; 503.2
acetamido: CSc1cccc2cc(NC(C)=O)[nH]c12; CSc1cccc2[c]c(NC(C)=O)[nH]c12 + [H]; 503.3
ethynyl: C#Cc1cc2cccc(SC)c2[nH]1; C#Cc1[c]c2cccc(SC)c2[nH]1 + [H]; 503.8
methoxycarbonyl: COC(=O)c1cc2cccc(SC)c2[nH]1; COC(=O)c1[c]c2cccc(SC)c2[nH]1 + [H]; 504.0
hydroxy: CSc1cccc2cc(O)[nH]c12; CSc1cccc2[c]c(O)[nH]c12 + [H]; 504.3
trifluoromethyl: CSc1cccc2cc(C(F)(F)F)[nH]c12; CSc1cccc2[c]c(C(F)(F)F)[nH]c12 + [H]; 505.3
acetoxy: CSc1cccc2cc(OC(C)=O)[nH]c12; CSc1cccc2[c]c(OC(C)=O)[nH]c12 + [H]; 506.9
fluoro: CSc1cccc2cc(F)[nH]c12; CSc1cccc2[c]c(F)[nH]c12 + [H]; 508.5

## Hydrogenation of the C=C bond with [H][H]

substituent: molecule; product; reaction enthalpy (kJ/mol)
trifluoromethoxy: CSC1C=C1OC(F)(F)F; CSC1CC1OC(F)(F)F; -240.6
bromo: CSC1C=C1Br; CSC1CC1Br; -228.9
chloromethyl: CSC1C=C1CCl; CSC1CC1CCl; -226.3
H: CSC1C=C1; CSC1CC1; -226.3
acetamido: CSC1C=C1NC(C)=O; CSC1CC1NC(C)=O; -211.2
propynyl: CC#CC1=CC1SC; CC#CC1CC1SC; -210.2
4-pyridyl: CSC1C=C1c1ccncc1; CSC1CC1c1ccncc1; -207.5
silyl: CSC1C=C1[SiH3]; CSC1CC1[SiH3]; -203.9

## Proton affinity

substituent: molecule; product; proton affinity (kJ/mol)
nitro: O=[N+]([O-])CSCS; O=[N+]([O-])C[SH+]CS; 761.0
cyano: N#CCSCS; N#CC[SH+]CS; 766.1
trifluoromethyl: FC(F)(F)CSCS; FC(F)(F)C[SH+]CS; 779.8
fluoro: FCSCS; FC[SH+]CS; 781.9
chloro: SCSCCl; SC[SH+]CCl; 790.8
formyl: O=CCSCS; O=CC[SH+]CS; 809.9
ethynyl: C#CCSCS; C#CC[SH+]CS; 812.7
carboxy: O=C(O)CSCS; O=C(O)C[SH+]CS; 814.9
4-pyridyl: SCSCc1ccncc1; SC[SH+]Cc1ccncc1; 820.0
H: CSCS; C[SH+]CS; 821.2
methoxy: COCSCS; COC[SH+]CS; 823.0
vinyl: C=CCSCS; C=CC[SH+]CS; 825.0
methylthio: CSCSCS; CSC[SH+]CS; 826.9
methyl: CCSCS; CC[SH+]CS; 831.8
acetyl: CC(=O)CSCS; CC(=O)C[SH+]CS; 835.8
phenyl: SCSCc1ccccc1; SC[SH+]Cc1ccccc1; 839.2
isopropyl: CC(C)CSCS; CC(C)C[SH+]CS; 839.9
cyclopropyl: SCSCC1CC1; SC[SH+]CC1CC1; 841.8
hydroxymethyl: OCCSCS; OCC[SH+]CS; 841.9
amino: NCSCS; NC[SH+]CS; 847.2